## Conformers, computed (isolated molecules, atoms numbered as in the SMILES, hydrogens last, ±0.1 kcal/mol)

### CP(C)c1cc(CC(=O)O)on1

{"conformer": "1", "shape": "C1-P2-C4-C5 -170°; C5-C6-C7-C8 5°; C6-C7-C8-O9 0°; C7-C8-O10-H22 180°", "energy_above_the_lowest_kcal_per_mol": 0.00}
{"conformer": "2", "shape": "C1-P2-C4-C5 68°; C5-C6-C7-C8 -101°; C6-C7-C8-O9 10°; C7-C8-O10-H22 -179°", "energy_above_the_lowest_kcal_per_mol": 0.59}
{"conformer": "3", "shape": "C1-P2-C4-C5 -171°; C5-C6-C7-C8 -115°; C6-C7-C8-O9 -143°; C7-C8-O10-H22 179°", "energy_above_the_lowest_kcal_per_mol": 1.05}

### CC(=O)c1cccc(/C=C/CC(F)(F)F)c1

{"conformer": "1", "shape": "C1-C2-C4-C5 0°; C7-C8-C9-C10 -11°; C9-C10-C11-C12 -119°; C10-C11-C12-F13 62°", "energy_above_the_lowest_kcal_per_mol": 0.00}
{"conformer": "2", "shape": "C1-C2-C4-C5 0°; C7-C8-C9-C10 -4°; C9-C10-C11-C12 121°; C10-C11-C12-F13 59°", "energy_above_the_lowest_kcal_per_mol": 0.03}
{"conformer": "3", "shape": "C1-C2-C4-C5 3°; C7-C8-C9-C10 -167°; C9-C10-C11-C12 -116°; C10-C11-C12-F13 -59°", "energy_above_the_lowest_kcal_per_mol": 0.11}
{"conformer": "4", "shape": "C1-C2-C4-C5 1°; C7-C8-C9-C10 -180°; C9-C10-C11-C12 -116°; C10-C11-C12-F13 64°", "energy_above_the_lowest_kcal_per_mol": 0.14}
{"conformer": "5", "shape": "C1-C2-C4-C5 180°; C7-C8-C9-C10 -19°; C9-C10-C11-C12 -122°; C10-C11-C12-F13 -178°", "energy_above_the_lowest_kcal_per_mol": 0.31}

### O=CCCC(=O)c1ccc(F)cc1

{"conformer": "1", "shape": "O1-C2-C3-C4 9°; C2-C3-C4-C5 71°; C3-C4-C5-O6 9°; C4-C5-C7-C8 177°", "energy_above_the_lowest_kcal_per_mol": 0.00}
{"conformer": "2", "shape": "O1-C2-C3-C4 0°; C2-C3-C4-C5 -180°; C3-C4-C5-O6 0°; C4-C5-C7-C8 0°", "energy_above_the_lowest_kcal_per_mol": 0.32}

### C=CC/C=C/[C@H]1C[C@@H]1N

{"conformer": "1", "shape": "C1-C2-C3-C4 -116°; C2-C3-C4-C5 -118°; C4-C5-C6-C7 17°; C7-C8-N9-H21 -157°", "energy_above_the_lowest_kcal_per_mol": 0.00}
{"conformer": "2", "shape": "C1-C2-C3-C4 10°; C2-C3-C4-C5 -118°; C4-C5-C6-C7 15°; C7-C8-N9-H21 -158°", "energy_above_the_lowest_kcal_per_mol": 0.12}
{"conformer": "3", "shape": "C1-C2-C3-C4 118°; C2-C3-C4-C5 -11°; C4-C5-C6-C7 20°; C7-C8-N9-H21 -156°", "energy_above_the_lowest_kcal_per_mol": 0.31}
{"conformer": "4", "shape": "C1-C2-C3-C4 -117°; C2-C3-C4-C5 -116°; C4-C5-C6-C7 -93°; C7-C8-N9-H21 86°", "energy_above_the_lowest_kcal_per_mol": 0.42}
{"conformer": "5", "shape": "C1-C2-C3-C4 9°; C2-C3-C4-C5 -116°; C4-C5-C6-C7 -93°; C7-C8-N9-H21 -155°", "energy_above_the_lowest_kcal_per_mol": 0.53}

### C=CC/C=C\[C@H]1C[C@H]1N

{"conformer": "1", "shape": "C1-C2-C3-C4 -8°; C2-C3-C4-C5 84°; C4-C5-C6-C7 144°; C7-C8-N9-H21 -85°", "energy_above_the_lowest_kcal_per_mol": 0.00}
{"conformer": "2", "shape": "C1-C2-C3-C4 10°; C2-C3-C4-C5 -93°; C4-C5-C6-C7 145°; C7-C8-N9-H21 155°", "energy_above_the_lowest_kcal_per_mol": 0.01}
{"conformer": "3", "shape": "C1-C2-C3-C4 -117°; C2-C3-C4-C5 -112°; C4-C5-C6-C7 141°; C7-C8-N9-H21 -84°", "energy_above_the_lowest_kcal_per_mol": 0.11}
{"conformer": "4", "shape": "C1-C2-C3-C4 116°; C2-C3-C4-C5 104°; C4-C5-C6-C7 143°; C7-C8-N9-H21 156°", "energy_above_the_lowest_kcal_per_mol": 0.17}
{"conformer": "5", "shape": "C1-C2-C3-C4 -117°; C2-C3-C4-C5 -124°; C4-C5-C6-C7 144°; C7-C8-N9-H21 155°", "energy_above_the_lowest_kcal_per_mol": 0.19}

### C=CC/C=C\[C@H]1C[C@@H]1N

{"conformer": "1", "shape": "C1-C2-C3-C4 11°; C2-C3-C4-C5 -102°; C4-C5-C6-C7 144°; C7-C8-N9-H21 -158°", "energy_above_the_lowest_kcal_per_mol": 0.00}
{"conformer": "2", "shape": "C1-C2-C3-C4 -124°; C2-C3-C4-C5 113°; C4-C5-C6-C7 -126°; C7-C8-N9-H21 -156°", "energy_above_the_lowest_kcal_per_mol": 1.40}
{"conformer": "3", "shape": "C1-C2-C3-C4 124°; C2-C3-C4-C5 -118°; C4-C5-C6-C7 54°; C7-C8-N9-H21 -155°", "energy_above_the_lowest_kcal_per_mol": 1.47}
{"conformer": "4", "shape": "C1-C2-C3-C4 118°; C2-C3-C4-C5 112°; C4-C5-C6-C7 -145°; C7-C8-N9-H21 -158°", "energy_above_the_lowest_kcal_per_mol": 1.49}
{"conformer": "5", "shape": "C1-C2-C3-C4 -114°; C2-C3-C4-C5 -115°; C4-C5-C6-C7 73°; C7-C8-N9-H21 86°", "energy_above_the_lowest_kcal_per_mol": 1.59}